Reaction energies (calculated, isolated molecules, 298.15 K, from a machine-learned potential, ±3 kJ/mol):

reaction: reaction enthalpy (kJ/mol) | ΔG (kJ/mol)
Cc1cc(S)no1 + formamide (NC=O) -> NC(=O)c1cc(S)no1 + methane (C): -21.0 | -10.5
O=NOC1CC=CCC1Cl -> O=NOC=CCl + 1,3-butadiene (C=CC=C): 184.1 | 121.7